**Conformers (computed, gas phase, atoms numbered as in the SMILES, hydrogens last, ±0.1 kcal/mol)**

O=CC(=O)c1cc(Cl)nc(NC(=O)[C@@H]2CC[C@@H]3CCCC[C@H]3C2)c1:

conformer: shape | ΔE (kcal/mol)
1: O1-C2-C3-O4 -164°; C2-C3-C5-C6 18°; N9-C10-N11-C12 -176°; C10-N11-C12-O13 -4°; N11-C12-C14-C15 -95° | 0.00
2: O1-C2-C3-O4 157°; C2-C3-C5-C6 160°; N9-C10-N11-C12 169°; C10-N11-C12-O13 4°; N11-C12-C14-C15 -165° | 0.26
3: O1-C2-C3-O4 -168°; C2-C3-C5-C6 14°; N9-C10-N11-C12 179°; C10-N11-C12-O13 3°; N11-C12-C14-C15 -149° | 0.26
4: O1-C2-C3-O4 -156°; C2-C3-C5-C6 -160°; N9-C10-N11-C12 -171°; C10-N11-C12-O13 -3°; N11-C12-C14-C15 48° | 0.87
5: O1-C2-C3-O4 -164°; C2-C3-C5-C6 18°; N9-C10-N11-C12 -174°; C10-N11-C12-O13 -3°; N11-C12-C14-C15 50° | 1.00

O=CC(=O)c1cc(Cl)nc(NC(=O)[C@@H]2CC[C@H]3CCCC[C@H]3C2)c1:

1: O1-C2-C3-O4 157°; C2-C3-C5-C6 161°; N9-C10-N11-C12 176°; C10-N11-C12-O13 2°; N11-C12-C14-C15 115°; C12 on C14 equatorial; C18 on C17 equatorial; C21 on C22 axial; C16 on C17 axial; C23 on C22 equatorial | 0.00
2: O1-C2-C3-O4 157°; C2-C3-C5-C6 161°; N9-C10-N11-C12 176°; C10-N11-C12-O13 1°; N11-C12-C14-C15 -179°; C12 on C14 axial; C18 on C17 axial; C21 on C22 equatorial; C16 on C17 equatorial; C23 on C22 axial | 0.21
3: O1-C2-C3-O4 -171°; C2-C3-C5-C6 11°; N9-C10-N11-C12 -179°; C10-N11-C12-O13 -2°; N11-C12-C14-C15 -55°; C12 on C14 axial; C18 on C17 axial; C21 on C22 equatorial; C16 on C17 equatorial; C23 on C22 axial | 0.44
4: O1-C2-C3-O4 32°; C2-C3-C5-C6 -167°; N9-C10-N11-C12 -177°; C10-N11-C12-O13 -3°; N11-C12-C14-C15 -85°; C12 on C14 equatorial; C18 on C17 equatorial; C21 on C22 axial; C16 on C17 axial; C23 on C22 equatorial | 2.35
5: O1-C2-C3-O4 -172°; C2-C3-C5-C6 7°; N9-C10-N11-C12 -2°; C10-N11-C12-O13 -167°; N11-C12-C14-C15 -170°; C12 on C14 axial; C18 on C17 axial; C21 on C22 equatorial; C16 on C17 equatorial; C23 on C22 axial | 4.53

COCC[C@@H](CO)C(C)C:

1: C1-O2-C3-C4 -179°; O2-C3-C4-C5 70°; C3-C4-C5-C6 -78°; C4-C5-C6-O7 80°; C5-C6-O7-H21 -61°; hydrogen bond O7-H···O2 1.84 Å | 0.00
2: C1-O2-C3-C4 -178°; O2-C3-C4-C5 -77°; C3-C4-C5-C6 72°; C4-C5-C6-O7 -76°; C5-C6-O7-H21 66°; hydrogen bond O7-H···O2 1.82 Å | 0.78
3: C1-O2-C3-C4 -73°; O2-C3-C4-C5 -72°; C3-C4-C5-C6 61°; C4-C5-C6-O7 -79°; C5-C6-O7-H21 75°; hydrogen bond O7-H···O2 1.84 Å | 2.74
4: C1-O2-C3-C4 -178°; O2-C3-C4-C5 -175°; C3-C4-C5-C6 -71°; C4-C5-C6-O7 77°; C5-C6-O7-H21 179° | 3.77
5: C1-O2-C3-C4 -180°; O2-C3-C4-C5 -55°; C3-C4-C5-C6 -178°; C4-C5-C6-O7 -64°; C5-C6-O7-H21 68° | 3.92

CP(C)c1nnn([C@@H](O)c2noc([C@H](CO)NN)n2)n1:

1: C1-P2-C4-N5 138°; N6-N7-C8-O9 98°; N7-C8-O9-H28 80°; N7-C8-C10-N11 93°; O12-C13-C14-C15 -99° | 0.00
2: C1-P2-C4-N5 152°; N6-N7-C8-O9 127°; N7-C8-O9-H28 69°; N7-C8-C10-N11 109°; O12-C13-C14-C15 171°; hydrogen bond O16-H···N19 2.17 Å | 0.05
3: C1-P2-C4-N5 52°; N6-N7-C8-O9 113°; N7-C8-O9-H28 81°; N7-C8-C10-N11 87°; O12-C13-C14-C15 113° | 0.69
4: C1-P2-C4-N5 -18°; N6-N7-C8-O9 -85°; N7-C8-O9-H28 81°; N7-C8-C10-N11 89°; O12-C13-C14-C15 -34° | 1.09
5: C1-P2-C4-N5 -150°; N6-N7-C8-O9 106°; N7-C8-O9-H28 87°; N7-C8-C10-N11 -119°; O12-C13-C14-C15 -38° | 1.12

Nc1ccc([C@@H]2CC[C@H](c3ccncc3)C2)cc1:

1: H19-N1-C2-C3 -27°; C4-C5-C6-C7 -120°; C8-C9-C10-C11 -50° | 0.00
2: H19-N1-C2-C3 -27°; C4-C5-C6-C7 55°; C8-C9-C10-C11 120° | 0.04
3: H19-N1-C2-C3 -27°; C4-C5-C6-C7 55°; C8-C9-C10-C11 117° | 0.08
4: H19-N1-C2-C3 -156°; C4-C5-C6-C7 55°; C8-C9-C10-C11 -63° | 0.11
5: H19-N1-C2-C3 28°; C4-C5-C6-C7 57°; C8-C9-C10-C11 -8° | 0.74

N#CN(O/C=C/c1ccccc1)c1cc(N)cc(C(F)(F)F)c1:

1: C2-N3-O4-C5 113°; N3-O4-C5-C6 7°; C5-C6-C7-C8 24°; C2-N3-C13-C14 -18°; C14-C15-N16-H32 24° | 0.00
2: C2-N3-O4-C5 -104°; N3-O4-C5-C6 161°; C5-C6-C7-C8 -12°; C2-N3-C13-C14 21°; C14-C15-N16-H32 159° | 1.02
3: C2-N3-O4-C5 110°; N3-O4-C5-C6 -178°; C5-C6-C7-C8 164°; C2-N3-C13-C14 -21°; C14-C15-N16-H32 -159° | 1.17
4: C2-N3-O4-C5 -100°; N3-O4-C5-C6 156°; C5-C6-C7-C8 -14°; C2-N3-C13-C14 -162°; C14-C15-N16-H32 159° | 1.31
5: C2-N3-O4-C5 117°; N3-O4-C5-C6 160°; C5-C6-C7-C8 164°; C2-N3-C13-C14 160°; C14-C15-N16-H32 159° | 1.33